# Reaction energies (computed, gas phase, 298.15 K, from a machine-learned potential, ±0.03 eV)

{"reaction": "C=C(C)N=CC=C[N+](=O)[O-] + bromine (BrBr) ⇌ CC(Br)(CBr)N=CC=C[N+](=O)[O-]", "type": "addition of bromine to the C=C bond", "delta_h_ev": -1.155, "gibbs_energy_of_reaction_ev": -0.641}
{"reaction": "C=C(C)N=CC=C[N+](=O)[O-] + hydrogen chloride (Cl) ⇌ C=C(C)N=CC(Cl)C[N+](=O)[O-]", "type": "addition of hydrogen chloride to the C=C bond", "delta_h_ev": -0.533, "gibbs_energy_of_reaction_ev": -0.064}
{"reaction": "C=C(C)N=CC=C[N+](=O)[O-] + hydrogen bromide (Br) ⇌ C=C(C)N=CCC(Br)[N+](=O)[O-]", "type": "addition of hydrogen bromide to the C=C bond", "delta_h_ev": -0.542, "gibbs_energy_of_reaction_ev": -0.061}
{"reaction": "C=C(C)N=CC=C[N+](=O)[O-] + 3 hydrogen ([H][H]) ⇌ C=C(C)N=CC=CN + 2 water (O)", "type": "reduction of the nitro group with hydrogen", "delta_h_ev": -5.124, "gibbs_energy_of_reaction_ev": -4.966}
{"reaction": "c1ccc(CN2CCCO2)cc1 + nitric acid (O[N+](=O)[O-]) ⇌ O=[N+]([O-])c1cccc(CN2CCCO2)c1 + water (O)", "type": "nitration of the aromatic ring with nitric acid", "delta_h_ev": -1.331, "gibbs_energy_of_reaction_ev": -1.260}
{"reaction": "c1ccc(CN2CCCO2)cc1 + methane (C) ⇌ CN1CCCO1 + toluene (Cc1ccccc1)", "type": "exchange of groups with methane", "delta_h_ev": 0.171, "gibbs_energy_of_reaction_ev": 0.053}
{"reaction": "c1ccc(CN2CCCO2)cc1 + chlorine (ClCl) ⇌ Clc1ccc(CN2CCCO2)cc1 + hydrogen chloride (Cl)", "type": "chlorination of the aromatic ring", "delta_h_ev": -1.279, "gibbs_energy_of_reaction_ev": -1.252}
{"reaction": "c1ccc(CN2CCCO2)cc1 + nitric acid (O[N+](=O)[O-]) ⇌ O=[N+]([O-])c1ccccc1CN1CCCO1 + water (O)", "type": "nitration of the aromatic ring with nitric acid", "delta_h_ev": -1.252, "gibbs_energy_of_reaction_ev": -1.167}
{"reaction": "Fc1ncc(C(F)(F)F)cn1 + nitric acid (O[N+](=O)[O-]) ⇌ O=[N+]([O-])c1nc(F)ncc1C(F)(F)F + water (O)", "type": "nitration of the aromatic ring with nitric acid", "delta_h_ev": -0.818, "gibbs_energy_of_reaction_ev": -0.759}
{"reaction": "Fc1ncc(C(F)(F)F)cn1 + chlorine (ClCl) ⇌ Fc1ncc(C(F)(F)F)c(Cl)n1 + hydrogen chloride (Cl)", "type": "chlorination of the aromatic ring", "delta_h_ev": -1.193, "gibbs_energy_of_reaction_ev": -1.159}
{"reaction": "Fc1ncc(C(F)(F)F)cn1 + methane (C) ⇌ Cc1cnc(F)nc1 + fluoroform (FC(F)F)", "type": "exchange of groups with methane", "delta_h_ev": 0.080, "gibbs_energy_of_reaction_ev": -0.021}
{"reaction": "C#CCNC(=O)NCC=C + methane (C) ⇌ propyne (C#CC) + C=CCNC(=O)NC", "type": "exchange of groups with methane", "delta_h_ev": 0.040, "gibbs_energy_of_reaction_ev": -0.042}
{"reaction": "C#CCNC(=O)NCC=C + methane (C) ⇌ C#CCNC(=O)NCC + ethylene (C=C)", "type": "exchange of groups with methane", "delta_h_ev": 0.188, "gibbs_energy_of_reaction_ev": 0.141}
{"reaction": "C#CCNC(=O)NCC=C + hydrogen bromide (Br) ⇌ C#CCNC(=O)NCCCBr", "type": "addition of hydrogen bromide to the C=C bond", "delta_h_ev": -0.779, "gibbs_energy_of_reaction_ev": -0.312}
{"reaction": "C#CCNC(=O)NCC=C + hydrogen chloride (Cl) ⇌ C#CCNC(=O)NCC(C)Cl", "type": "addition of hydrogen chloride to the C=C bond", "delta_h_ev": -0.875, "gibbs_energy_of_reaction_ev": -0.410}
{"reaction": "C#CCCCC(Br)C(F)(F)F + ammonia (N) ⇌ C#CCCCC(N)C(F)(F)F + hydrogen bromide (Br)", "type": "exchange of bromine for amino", "delta_h_ev": 0.046, "gibbs_energy_of_reaction_ev": 0.043}
{"reaction": "C#CCCCC(Br)C(F)(F)F + chlorine (ClCl) ⇌ C#CCC(Cl)CC(Br)C(F)(F)F + hydrogen chloride (Cl)", "type": "chlorination of a saturated carbon", "delta_h_ev": -1.240, "gibbs_energy_of_reaction_ev": -1.214}
{"reaction": "C#CCCCC(Br)C(F)(F)F + hydrogen ([H][H]) ⇌ C=CCCCC(Br)C(F)(F)F", "type": "hydrogenation of the C#C bond to C=C", "delta_h_ev": -1.713, "gibbs_energy_of_reaction_ev": -1.353}
{"reaction": "C#CCCCC(Br)C(F)(F)F + chlorine (ClCl) ⇌ C#CCCC(Cl)C(Br)C(F)(F)F + hydrogen chloride (Cl)", "type": "chlorination of a saturated carbon", "delta_h_ev": -1.099, "gibbs_energy_of_reaction_ev": -1.088}
{"reaction": "N#Cc1ccc2ccc(C(F)(F)F)nc2c1 + chlorine (ClCl) ⇌ N#Cc1cc(Cl)c2ccc(C(F)(F)F)nc2c1 + hydrogen chloride (Cl)", "type": "chlorination of the aromatic ring", "delta_h_ev": -1.200, "gibbs_energy_of_reaction_ev": -1.177}
{"reaction": "N#Cc1ccc2ccc(C(F)(F)F)nc2c1 + nitric acid (O[N+](=O)[O-]) ⇌ N#Cc1ccc2cc([N+](=O)[O-])c(C(F)(F)F)nc2c1 + water (O)", "type": "nitration of the aromatic ring with nitric acid", "delta_h_ev": -0.836, "gibbs_energy_of_reaction_ev": -0.764}
{"reaction": "N#Cc1ccc2ccc(C(F)(F)F)nc2c1 + methane (C) ⇌ hydrogen cyanide (C#N) + Cc1ccc2ccc(C(F)(F)F)nc2c1", "type": "exchange of groups with methane", "delta_h_ev": 0.282, "gibbs_energy_of_reaction_ev": 0.246}
{"reaction": "N#Cc1ccc2ccc(C(F)(F)F)nc2c1 + nitric acid (O[N+](=O)[O-]) ⇌ N#Cc1ccc2c([N+](=O)[O-])cc(C(F)(F)F)nc2c1 + water (O)", "type": "nitration of the aromatic ring with nitric acid", "delta_h_ev": -0.961, "gibbs_energy_of_reaction_ev": -0.902}
{"reaction": "COOC1CC(C(N)=O)CO1 + chlorine (ClCl) ⇌ COOC1CC(C(N)=O)C(Cl)O1 + hydrogen chloride (Cl)", "type": "chlorination of a saturated carbon", "delta_h_ev": -1.337, "gibbs_energy_of_reaction_ev": -1.324}
{"reaction": "COOC1CC(C(N)=O)CO1 + water (O) ⇌ COOC1CC(C(=O)O)CO1 + ammonia (N)", "type": "hydrolysis of the C(=O)-N bond", "delta_h_ev": 0.103, "gibbs_energy_of_reaction_ev": 0.112}
{"reaction": "COOC1CC(C(N)=O)CO1 + methane (C) ⇌ COOC1CC(C)CO1 + formamide (NC=O)", "type": "exchange of groups with methane", "delta_h_ev": 0.369, "gibbs_energy_of_reaction_ev": 0.257}
{"reaction": "COOC1CC(C(N)=O)CO1 + hydrogen ([H][H]) ⇌ methanol (CO) + NC(=O)C1COC(O)C1", "type": "reduction of the peroxide with hydrogen", "delta_h_ev": -2.998, "gibbs_energy_of_reaction_ev": -3.143}
{"reaction": "CSCNS(=O)(=O)CC(N)=O + methane (C) ⇌ acetamide (CC(N)=O) + CSCNS(C)(=O)=O", "type": "exchange of groups with methane", "delta_h_ev": 0.109, "gibbs_energy_of_reaction_ev": -0.050}
{"reaction": "CSCNS(=O)(=O)CC(N)=O + chlorine (ClCl) ⇌ CSC(Cl)NS(=O)(=O)CC(N)=O + hydrogen chloride (Cl)", "type": "chlorination of a saturated carbon", "delta_h_ev": -1.239, "gibbs_energy_of_reaction_ev": -1.199}
{"reaction": "CSCNS(=O)(=O)CC(N)=O + hydrogen peroxide (OO) ⇌ CS(=O)CNS(=O)(=O)CC(N)=O + water (O)", "type": "oxidation of the sulfur atom with hydrogen peroxide", "delta_h_ev": -2.248, "gibbs_energy_of_reaction_ev": -2.167}
{"reaction": "CSCNS(=O)(=O)CC(N)=O + water (O) ⇌ CSCNS(=O)(=O)CC(=O)O + ammonia (N)", "type": "hydrolysis of the C(=O)-N bond", "delta_h_ev": 0.095, "gibbs_energy_of_reaction_ev": 0.129}
{"reaction": "CN(CCO)C(=O)CC(=O)O ⇌ C=CN(C)C(=O)CC(=O)O + water (O)", "type": "loss of water", "delta_h_ev": 0.271, "gibbs_energy_of_reaction_ev": -0.192}
{"reaction": "CN(CCO)C(=O)CC(=O)O + water (O) ⇌ CNCCO + malonic acid (O=C(O)CC(=O)O)", "type": "hydrolysis of the C(=O)-N bond", "delta_h_ev": 0.368, "gibbs_energy_of_reaction_ev": 0.306}
{"reaction": "CN(CCO)C(=O)CC(=O)O + chlorine (ClCl) ⇌ O=C(O)CC(=O)N(CCl)CCO + hydrogen chloride (Cl)", "type": "chlorination of a saturated carbon", "delta_h_ev": -1.293, "gibbs_energy_of_reaction_ev": -1.243}
{"reaction": "CN(CCO)C(=O)CC(=O)O ⇌ CN(CC=O)C(=O)CC(=O)O + hydrogen ([H][H])", "type": "loss of hydrogen from the alcohol", "delta_h_ev": 0.823, "gibbs_energy_of_reaction_ev": 0.451}
{"reaction": "CC(C)COCOCCl + chlorine (ClCl) ⇌ CC(C)C(Cl)OCOCCl + hydrogen chloride (Cl)", "type": "chlorination of a saturated carbon", "delta_h_ev": -1.452, "gibbs_energy_of_reaction_ev": -1.412}
{"reaction": "CC(C)COCOCCl + chlorine (ClCl) ⇌ CC(C)COC(Cl)OCCl + hydrogen chloride (Cl)", "type": "chlorination of a saturated carbon", "delta_h_ev": -1.319, "gibbs_energy_of_reaction_ev": -1.286}
{"reaction": "CC(C)COCOCCl + methane (C) ⇌ ethane (CC) + CCCOCOCCl", "type": "exchange of groups with methane", "delta_h_ev": 0.256, "gibbs_energy_of_reaction_ev": 0.209}
{"reaction": "CC(C)COCOCCl + methane (C) ⇌ propane (CCC) + CCOCOCCl", "type": "exchange of groups with methane", "delta_h_ev": 0.244, "gibbs_energy_of_reaction_ev": 0.151}
{"reaction": "2-nitroaminopyridine (O=[N+]([O-])Nc1ccccn1) + chlorine (ClCl) ⇌ O=[N+]([O-])Nc1cc(Cl)ccn1 + hydrogen chloride (Cl)", "type": "chlorination of the aromatic ring", "delta_h_ev": -1.233, "gibbs_energy_of_reaction_ev": -1.211}
{"reaction": "2-nitroaminopyridine (O=[N+]([O-])Nc1ccccn1) + chlorine (ClCl) ⇌ O=[N+]([O-])Nc1cccc(Cl)n1 + hydrogen chloride (Cl)", "type": "chlorination of the aromatic ring", "delta_h_ev": -1.291, "gibbs_energy_of_reaction_ev": -1.266}
{"reaction": "2-nitroaminopyridine (O=[N+]([O-])Nc1ccccn1) + nitric acid (O[N+](=O)[O-]) ⇌ O=[N+]([O-])Nc1ncccc1[N+](=O)[O-] + water (O)", "type": "nitration of the aromatic ring with nitric acid", "delta_h_ev": -0.956, "gibbs_energy_of_reaction_ev": -0.873}
{"reaction": "2-nitroaminopyridine (O=[N+]([O-])Nc1ccccn1) + nitric acid (O[N+](=O)[O-]) ⇌ O=[N+]([O-])Nc1ccc([N+](=O)[O-])cn1 + water (O)", "type": "nitration of the aromatic ring with nitric acid", "delta_h_ev": -1.181, "gibbs_energy_of_reaction_ev": -1.122}